**Electron affinities of radicals, calculated (gas phase, 298.15 K, machine-learned potential, ±2 kJ/mol)**

radical	anion	electron affinity (kJ/mol)
CC(C)(C)c1cccc([CH]C=O)c1	CC(C)(C)c1cccc([CH-]C=O)c1	208